Bond dissociation enthalpies (calculated, isolated molecules, 298.15 K, machine-learned potential, ±2 kJ/mol):

CNC(=O)C(N)C(C)(C)C

bond: radicals formed | bond dissociation enthalpy (kJ/mol)
- C-C: CNC(=O)[CH]N + tert-butyl radical (C[C](C)C) | 291
- C-C: CN[C]=O + CC(C)(C)[CH]N | 342
- C-N: CNC(=O)[CH]C(C)(C)C + amino radical ([NH2]) | 345
- C-C: CNC(=O)C(N)[C](C)C + methyl radical ([CH3]) | 357
- C-H: CNC(=O)[C](N)C(C)(C)C + hydrogen atom ([H]) | 361
- C-H: [CH2]NC(=O)C(N)C(C)(C)C + hydrogen atom ([H]) | 389
- C-N: methyl radical ([CH3]) + CC(C)(C)C(N)C([NH])=O | 401
- C-N: C[NH] + CC(C)(C)C(N)[C]=O | 405
- N-H: CNC(=O)C([NH])C(C)(C)C + hydrogen atom ([H]) | 418
- C-H: [CH2]C(C)(C)C(N)C(=O)NC + hydrogen atom ([H]) | 424
- N-H: C[N]C(=O)C(N)C(C)(C)C + hydrogen atom ([H]) | 451

C#CN1CCC(C(C)C)CC1=O

- C-C: C#CN1CC[CH]CC1=O + isopropyl radical (C[CH]C) | 359
- C-C: C#CN1CCC([CH]C)CC1=O + methyl radical ([CH3]) | 366
- C-H: C#CN1CCC(C(C)C)[CH]C1=O + hydrogen atom ([H]) | 389
- C-H: C#CN1[CH]CC(C(C)C)CC1=O + hydrogen atom ([H]) | 390
- C-H: C#CN1CC[C](C(C)C)CC1=O + hydrogen atom ([H]) | 404
- C-H: C#CN1CCC([C](C)C)CC1=O + hydrogen atom ([H]) | 405
- C-H: C#CN1C[CH]C(C(C)C)CC1=O + hydrogen atom ([H]) | 417
- C-H: C#CN1CCC(C([CH2])C)CC1=O + hydrogen atom ([H]) | 425
- C-N: [C]#C + CC(C)C1CC[N]C(=O)C1 | 508
- C-H: [C]#CN1CCC(C(C)C)CC1=O + hydrogen atom ([H]) | 516

O=CN(CCO)CC(F)(F)F

- C-C: [CH2]N(C=O)CC(F)(F)F + [CH2]O | 344
- C-C: [CH2]N(C=O)CCO + F[C](F)F | 382
- C-N: formyl radical ([CH]=O) + OCC[N]CC(F)(F)F | 388
- C-H: O=CN(C[CH]O)CC(F)(F)F + hydrogen atom ([H]) | 389
- C-N: O=C[N]CCO + [CH2]C(F)(F)F | 391
- C-H: O=[C]N(CCO)CC(F)(F)F + hydrogen atom ([H]) | 397
- C-H: O=CN([CH]CO)CC(F)(F)F + hydrogen atom ([H]) | 398
- C-H: O=CN([CH]C(F)(F)F)CCO + hydrogen atom ([H]) | 400
- C-O: [CH2]CN(C=O)CC(F)(F)F + hydroxyl radical ([OH]) | 401
- C-N: O=C[N]CC(F)(F)F + [CH2]CO | 402
- O-H: [O]CCN(C=O)CC(F)(F)F + hydrogen atom ([H]) | 442
- C-F: O=CN(CCO)C[C](F)F + fluorine atom ([F]) | 534

OCCCC(Cl)Cl

- C-Cl: OCCC[CH]Cl + chlorine atom ([Cl]) | 334
- C-C: [CH2]O + [CH2]CC(Cl)Cl | 365
- C-C: [CH2]CCO + Cl[CH]Cl | 370
- C-C: [CH2]CO + [CH2]C(Cl)Cl | 382
- C-O: hydroxyl radical ([OH]) + [CH2]CCC(Cl)Cl | 395
- C-H: O[CH]CCC(Cl)Cl + hydrogen atom ([H]) | 396
- C-H: OCCC[C](Cl)Cl + hydrogen atom ([H]) | 398
- C-H: OCC[CH]C(Cl)Cl + hydrogen atom ([H]) | 413
- C-H: OC[CH]CC(Cl)Cl + hydrogen atom ([H]) | 418
- O-H: [O]CCCC(Cl)Cl + hydrogen atom ([H]) | 441

COCOCCC#N

- C-C: [CH2]OCOC + [CH2]C#N | 339
- C-O: methyl radical ([CH3]) + N#CCCOC[O] | 352
- C-O: COC[O] + [CH2]CC#N | 361
- C-O: methoxy radical (C[O]) + [CH2]OCCC#N | 375
- C-O: [CH2]OC + N#CCC[O] | 376
- C-H: COCOC[CH]C#N + hydrogen atom ([H]) | 396
- C-H: COCO[CH]CC#N + hydrogen atom ([H]) | 406
- C-H: CO[CH]OCCC#N + hydrogen atom ([H]) | 409
- C-H: [CH2]OCOCCC#N + hydrogen atom ([H]) | 409
- C-C: [CH2]COCOC + [C]#N | 508

CSc1ccc(OC(C)=O)cc1

- C-S: methyl radical ([CH3]) + CC(=O)Oc1ccc([S])cc1 | 276
- C-O: CSc1ccc([O])cc1 + acetyl radical (C[C]=O) | 299
- C-S: C[S] + CC(=O)Oc1cc[c]cc1 | 360
- C-C: CSc1ccc(O[C]=O)cc1 + methyl radical ([CH3]) | 387
- C-H: [CH2]Sc1ccc(OC(C)=O)cc1 + hydrogen atom ([H]) | 390
- C-H: [CH2]C(=O)Oc1ccc(SC)cc1 + hydrogen atom ([H]) | 412
- C-O: CSc1cc[c]cc1 + CC([O])=O | 417
- C-H: CSc1[c]cc(OC(C)=O)cc1 + hydrogen atom ([H]) | 468
- C-H: CSc1c[c]c(OC(C)=O)cc1 + hydrogen atom ([H]) | 472

CN=C(CCO)c1ccc([N+](=O)[O-])cc1

- C-N: CN=C(CCO)c1cc[c]cc1 + O=[N+][O-] | 305
- C-N: methyl radical ([CH3]) + [N]=C(CCO)c1ccc([N+](=O)[O-])cc1 | 311
- C-C: [CH2]C(=NC)c1ccc([N+](=O)[O-])cc1 + [CH2]O | 325
- C-H: [CH2]N=C(CCO)c1ccc([N+](=O)[O-])cc1 + hydrogen atom ([H]) | 353
- C-C: CN=[C]c1ccc([N+](=O)[O-])cc1 + [CH2]CO | 369
- C-H: CN=C([CH]CO)c1ccc([N+](=O)[O-])cc1 + hydrogen atom ([H]) | 376
- C-O: [CH2]CC(=NC)c1ccc([N+](=O)[O-])cc1 + hydroxyl radical ([OH]) | 403
- C-H: CN=C(C[CH]O)c1ccc([N+](=O)[O-])cc1 + hydrogen atom ([H]) | 405
- C-C: CN=[C]CCO + O=[N+]([O-])c1cc[c]cc1 | 419
- O-H: CN=C(CC[O])c1ccc([N+](=O)[O-])cc1 + hydrogen atom ([H]) | 450
- C-H: CN=C(CCO)c1[c]cc([N+](=O)[O-])cc1 + hydrogen atom ([H]) | 475
- C-H: CN=C(CCO)c1c[c]c([N+](=O)[O-])cc1 + hydrogen atom ([H]) | 484

Clc1ccc(C=CC2CCC2)cc1

- C-H: Clc1ccc(C=C[C]2CCC2)cc1 + hydrogen atom ([H]) | 335
- C-Cl: chlorine atom ([Cl]) + [c]1ccc(C=CC2CCC2)cc1 | 407
- C-H: Clc1ccc(C=CC2C[CH]C2)cc1 + hydrogen atom ([H]) | 420
- C-H: Clc1ccc(C=CC2[CH]CC2)cc1 + hydrogen atom ([H]) | 421
- C-C: [CH]=Cc1ccc(Cl)cc1 + [CH]1CCC1 | 429
- C-H: Clc1ccc([C]=CC2CCC2)cc1 + hydrogen atom ([H]) | 435
- C-H: Clc1ccc(C=[C]C2CCC2)cc1 + hydrogen atom ([H]) | 449
- C-H: Clc1c[c]c(C=CC2CCC2)cc1 + hydrogen atom ([H]) | 473
- C-H: Clc1[c]cc(C=CC2CCC2)cc1 + hydrogen atom ([H]) | 478
- C-C: Clc1cc[c]cc1 + [CH]=CC1CCC1 | 492